## Vibrations, computed (gas phase, harmonic)

### N#CC(O)(O)C[N+](=O)[O-], C3H4N2O4

Harmonic vibrations (cm^-1): 61, 97, 128, 199, 249, 338, 352, 400, 451, 488, 563, 577, 623, 657, 732, 854, 941, 963, 1027, 1142, 1152, 1273, 1341, 1370, 1412, 1449, 1468, 1628, 2297, 3117, 3199, 3685, 3813
Zero-point energy: 227.6 kJ/mol
Entropy at 298.15 K (vibrations below 60 cm^-1 counted as 60): 384.0 J/(mol K)
Rotational constants (GHz): 3.383, 1.103, 1.011

### CCc1cc(NC(C)=O)c(C)c(/C(=C/N)C(N)=O)c1, C14H19N3O2

Harmonic vibrations (cm^-1): 23, 28, 32, 40, 57, 72, 97, 98, 111, 134, 148, 180, 204, 214, 229, 266, 288, 301, 317, 337, 340, 362, 372, 394, 418, 431, 481, 515, 520, 529, 558, 588, 617, 640, 656, 698, 710, 729, 751, 763, 793, 805, 835, 896, 930, 937, 973, 984, 986, 1015, 1047, 1056, 1057, 1078, 1090, 1094, 1105, 1152, 1200, 1225, 1254, 1280, 1291, 1299, 1316, 1332, 1351, 1385, 1406, 1411, 1414, 1422, 1461, 1476, 1484, 1495, 1496, 1500, 1504, 1508, 1515, 1555, 1578, 1616, 1624, 1655, 1671, 1724, 1760, 3016, 3036, 3042, 3055, 3071, 3084, 3116, 3119, 3133, 3145, 3157, 3168, 3174, 3237, 3521, 3588, 3659, 3722, 3744
Zero-point energy: 831.8 kJ/mol
Entropy at 298.15 K (vibrations below 60 cm^-1 counted as 60): 622.7 J/(mol K)
Rotational constants (GHz): 0.512, 0.233, 0.179

### C=CCOCOCc1ccncc1, C10H13NO2

Harmonic vibrations (cm^-1): 5, 27, 35, 54, 93, 135, 187, 237, 295, 357, 383, 399, 433, 453, 490, 609, 621, 665, 677, 751, 806, 851, 891, 923, 950, 954, 960, 981, 992, 1005, 1008, 1018, 1026, 1083, 1090, 1107, 1139, 1180, 1209, 1234, 1249, 1256, 1296, 1309, 1316, 1345, 1363, 1385, 1401, 1438, 1448, 1462, 1502, 1506, 1520, 1531, 1614, 1650, 1693, 3044, 3048, 3052, 3105, 3107, 3110, 3142, 3165, 3171, 3174, 3191, 3200, 3238
Zero-point energy: 570.3 kJ/mol
Entropy at 298.15 K (vibrations below 60 cm^-1 counted as 60): 469.8 J/(mol K)
Rotational constants (GHz): 2.369, 0.333, 0.320

### COC(=O)N(C)c1cnn[nH]1, C5H8N4O2

Harmonic vibrations (cm^-1): 51, 88, 122, 129, 166, 169, 180, 289, 353, 364, 400, 419, 626, 639, 697, 747, 758, 778, 801, 904, 990, 1054, 1067, 1087, 1127, 1165, 1184, 1190, 1209, 1233, 1269, 1339, 1367, 1422, 1464, 1484, 1498, 1499, 1507, 1512, 1535, 1646, 1762, 3052, 3072, 3116, 3159, 3186, 3210, 3288, 3642
Zero-point energy: 388.9 kJ/mol
Entropy at 298.15 K (vibrations below 60 cm^-1 counted as 60): 422.9 J/(mol K)
Rotational constants (GHz): 2.861, 0.705, 0.569

### CO[C@@](O)(COC(C)=O)c1ccncc1, C10H13NO4

Harmonic vibrations (cm^-1): 37, 42, 48, 83, 97, 107, 136, 179, 202, 227, 243, 292, 343, 361, 378, 388, 448, 488, 524, 528, 597, 614, 658, 676, 681, 744, 769, 841, 863, 898, 954, 987, 1002, 1007, 1008, 1031, 1074, 1078, 1090, 1100, 1114, 1139, 1187, 1192, 1231, 1243, 1246, 1261, 1275, 1321, 1354, 1397, 1419, 1438, 1444, 1474, 1479, 1487, 1492, 1501, 1524, 1530, 1612, 1648, 1784, 3035, 3068, 3092, 3113, 3143, 3157, 3164, 3172, 3174, 3186, 3197, 3225, 3746
Zero-point energy: 592.6 kJ/mol
Entropy at 298.15 K (vibrations below 60 cm^-1 counted as 60): 510.0 J/(mol K)
Rotational constants (GHz): 0.875, 0.463, 0.358

### C=C[C@@H](CC(C)=O)OC=N, C7H11NO2

Harmonic vibrations (cm^-1): 42, 71, 90, 127, 158, 177, 206, 264, 299, 368, 382, 423, 501, 554, 561, 671, 736, 809, 835, 846, 958, 967, 972, 1008, 1026, 1042, 1049, 1078, 1100, 1165, 1214, 1259, 1307, 1312, 1329, 1379, 1397, 1404, 1416, 1462, 1478, 1479, 1489, 1681, 1698, 1771, 3040, 3055, 3067, 3112, 3128, 3133, 3155, 3163, 3168, 3247, 3536
Zero-point energy: 456.8 kJ/mol
Entropy at 298.15 K (vibrations below 60 cm^-1 counted as 60): 430.8 J/(mol K)
Rotational constants (GHz): 1.775, 0.986, 0.737